Electron affinities of radicals (computed, isolated molecules, 298.15 K, from a machine-learned potential, ±2 kJ/mol)

radical: anion; electron affinity (kJ/mol)
- CCCC(O)[CH]C(=O)OC: CCCC(O)[CH-]C(=O)OC; 194.0
- [CH2]C(=O)OCC(O)CC: [CH2-]C(=O)OCC(O)CC; 214.6
- CCCC([O])CC(=O)OC: CCCC([O-])CC(=O)OC; 217.8
- CCC([O])COC(C)=O: CCC([O-])COC(C)=O; 220.8
- CCC(O)[CH]S(C)(=O)=O: CCC(O)[CH-]S(C)(=O)=O; 231.7
- [CH2]S(=O)(=O)CC(O)CC: [CH2-]S(=O)(=O)CC(O)CC; 246.7
- CCC([O])CS(C)(=O)=O: CCC([O-])CS(C)(=O)=O; 277.9
- CCC(O)CP([O])(=O)O: CCC(O)CP(=O)([O-])O; 439.1